**Vibrations (computed, gas phase, harmonic)**

**CC(C)(C)[C@@H]1CC[C@@H]2CC[C@@H]2[C@@H]1[Si](C)(C)C, C15H30Si**

Harmonic vibrations (cm^-1): 49, 84, 97, 110, 121, 145, 151, 175, 177, 203, 206, 218, 222, 233, 243, 248, 265, 280, 290, 306, 315, 324, 366, 380, 392, 446, 475, 514, 550, 576, 635, 660, 673, 686, 693, 701, 759, 774, 784, 790, 819, 852, 857, 867, 870, 888, 934, 945, 950, 954, 960, 969, 978, 1005, 1014, 1038, 1051, 1064, 1082, 1116, 1125, 1137, 1168, 1214, 1216, 1228, 1254, 1262, 1264, 1270, 1278, 1285, 1288, 1291, 1299, 1303, 1305, 1328, 1347, 1358, 1392, 1393, 1400, 1401, 1405, 1429, 1459, 1461, 1464, 1470, 1475, 1479, 1486, 1489, 1492, 1498, 1501, 1505, 1512, 1516, 1518, 1529, 2964, 2994, 3023, 3024, 3026, 3027, 3028, 3035, 3037, 3038, 3048, 3052, 3060, 3073, 3076, 3090, 3091, 3093, 3097, 3099, 3103, 3105, 3110, 3115, 3116, 3131, 3134, 3136, 3140, 3152
Zero-point energy: 263.4 kcal/mol
Entropy at 298.15 K (vibrations below 60 cm^-1 counted as 60): 577.1 J/(mol K)
Rotational constants (GHz): 0.572, 0.446, 0.318

**CC(C)(C)[C@@H]1CC[C@@H]2CC[C@@H]2[C@H]1[Si](C)(C)C, C15H30Si**

Harmonic vibrations (cm^-1): 21, 80, 85, 121, 131, 141, 147, 171, 183, 202, 204, 217, 221, 224, 242, 260, 272, 277, 295, 308, 331, 340, 364, 376, 389, 447, 463, 479, 523, 618, 635, 675, 684, 692, 699, 733, 752, 757, 774, 797, 808, 846, 856, 861, 868, 884, 935, 940, 950, 950, 958, 960, 963, 993, 1009, 1037, 1046, 1069, 1082, 1103, 1130, 1154, 1169, 1188, 1204, 1228, 1240, 1251, 1263, 1267, 1269, 1280, 1284, 1286, 1294, 1309, 1313, 1341, 1354, 1366, 1380, 1388, 1391, 1400, 1403, 1429, 1458, 1460, 1460, 1471, 1472, 1477, 1482, 1488, 1492, 1493, 1495, 1497, 1512, 1514, 1521, 1526, 2954, 3003, 3023, 3023, 3024, 3026, 3027, 3028, 3032, 3038, 3043, 3052, 3064, 3068, 3074, 3090, 3094, 3097, 3101, 3103, 3104, 3105, 3109, 3112, 3112, 3115, 3116, 3118, 3122, 3146
Zero-point energy: 263.0 kcal/mol
Entropy at 298.15 K (vibrations below 60 cm^-1 counted as 60): 577.4 J/(mol K)
Rotational constants (GHz): 0.517, 0.467, 0.325

**CC(C)(C)[C@@H]1CC[C@@H]2CCC[C@H]21, C12H22**

Harmonic vibrations (cm^-1): 36, 83, 94, 153, 180, 224, 248, 258, 278, 290, 324, 325, 378, 394, 448, 499, 518, 559, 603, 648, 751, 770, 815, 857, 904, 915, 937, 947, 949, 957, 958, 972, 984, 1006, 1018, 1042, 1056, 1081, 1100, 1136, 1143, 1162, 1182, 1213, 1234, 1256, 1257, 1262, 1275, 1288, 1300, 1306, 1316, 1320, 1328, 1329, 1358, 1365, 1399, 1401, 1405, 1413, 1429, 1484, 1489, 1491, 1491, 1495, 1500, 1509, 1513, 1517, 1518, 1524, 2975, 2980, 2996, 3022, 3026, 3031, 3036, 3038, 3040, 3059, 3061, 3087, 3090, 3093, 3097, 3098, 3101, 3107, 3108, 3112, 3113, 3118
Zero-point energy: 199.5 kcal/mol
Entropy at 298.15 K (vibrations below 60 cm^-1 counted as 60): 453.4 J/(mol K)
Rotational constants (GHz): 1.554, 0.675, 0.544